Conformers, calculated (gas phase, atoms numbered as in the SMILES, hydrogens last, ±0.4 kJ/mol)

Nc1ccc([C@H]2O[C@@H]2Cc2ccccc2)cc1

conformer	shape	energy above the lowest (kJ/mol)
1	H18-N1-C2-C3 156°; C4-C5-C6-O7 160°; O7-C8-C9-C10 -52°; C8-C9-C10-C11 -101°	0.00
2	H18-N1-C2-C3 -26°; C4-C5-C6-O7 160°; O7-C8-C9-C10 78°; C8-C9-C10-C11 -71°	0.56
3	H18-N1-C2-C3 -156°; C4-C5-C6-O7 159°; O7-C8-C9-C10 81°; C8-C9-C10-C11 -59°	0.67
4	H18-N1-C2-C3 27°; C4-C5-C6-O7 -22°; O7-C8-C9-C10 -162°; C8-C9-C10-C11 -86°	1.25

C/N=C\c1cccs1

conformer	shape	energy above the lowest (kJ/mol)
1	N2-C3-C4-C5 -180°	0.00
2	N2-C3-C4-C5 19°	4.46

15
C/N=C\c1cccs1 conformer 1, 0.00 kJ/mol
C 1.28 -1.87 -1.34
N 1.13 -2.09 0.08
C 0.52 -1.23 0.79
C -0.12 0.05 0.45
C -0.73 0.84 1.39
C -1.28 2.03 0.85
C -1.07 2.13 -0.50
S -0.22 0.78 -1.11
H 1.83 -2.70 -1.77
H 1.84 -0.95 -1.55
H 0.32 -1.80 -1.85
H 0.43 -1.45 1.85
H -0.78 0.56 2.43
H -1.80 2.78 1.43
H -1.37 2.92 -1.16

15
C/N=C\c1cccs1 conformer 2, 4.46 kJ/mol
C 0.89 -1.06 -2.02
N 1.94 -0.38 -1.29
C 1.66 0.26 -0.22
C 0.38 0.43 0.47
C -0.81 -0.25 0.43
C -1.78 0.26 1.32
C -1.32 1.34 2.03
S 0.29 1.72 1.63
H 1.25 -1.27 -3.02
H -0.03 -0.48 -2.07
H 0.67 -2.02 -1.54
H 2.49 0.78 0.25
H -0.99 -1.12 -0.19
H -2.78 -0.14 1.44
H -1.85 1.93 2.76